# Geometry (calculated, gas phase, Å, at the energy minimum)

## CO[P@@H]CC1CCC1, C6H13OP

21
C6H13OP
C -1.51 -1.81 -2.75
O -1.18 -1.05 -1.60
P -0.88 0.55 -1.86
C -0.85 1.09 -0.12
C 0.01 0.25 0.81
C 0.24 0.75 2.26
C 1.69 0.21 2.16
C 1.55 0.26 0.62
H -2.25 -1.29 -3.37
H -0.63 -2.02 -3.36
H -1.93 -2.76 -2.41
H 0.53 0.51 -2.02
H -0.50 2.12 -0.13
H -1.88 1.11 0.24
H -0.34 -0.78 0.82
H 0.23 1.84 2.30
H -0.40 0.35 3.04
H 2.48 0.79 2.62
H 1.75 -0.82 2.51
H 2.00 -0.53 0.03
H 1.88 1.23 0.23

Rotational constants (GHz): 3.728, 0.827, 0.777

## CO[P@@H]COC(F)(F)F, C3H6F3O2P

15
C3H6F3O2P
C 0.50 2.35 -1.06
O 1.29 1.51 -0.21
P 0.61 1.06 1.21
C 0.28 -0.72 0.89
O -0.97 -0.80 0.18
C -1.33 -2.03 -0.20
F -0.44 -2.59 -1.03
F -1.45 -2.87 0.84
F -2.49 -1.96 -0.82
H 1.16 2.74 -1.82
H -0.30 1.77 -1.53
H 0.06 3.17 -0.49
H 1.82 0.77 1.88
H 0.20 -1.24 1.85
H 1.07 -1.16 0.29

Rotational constants (GHz): 2.657, 0.677, 0.616

## CO[P@@H]Cc1ccc(Cl)cc1, C8H10ClOP

21
C8H10ClOP
C 3.57 -1.19 0.64
O 3.08 -1.22 -0.69
P 1.71 -0.43 -1.10
C 0.43 -1.07 0.09
C -0.77 -0.16 -0.04
C -0.98 0.87 0.87
C -2.05 1.74 0.74
C -2.92 1.58 -0.33
Cl -4.26 2.66 -0.51
C -2.73 0.56 -1.26
C -1.65 -0.30 -1.11
H 3.55 -0.17 1.03
H 2.99 -1.83 1.29
H 4.60 -1.54 0.61
H 1.91 0.78 -0.37
H 0.18 -2.08 -0.21
H 0.79 -1.08 1.11
H -0.30 0.99 1.71
H -2.22 2.53 1.45
H -3.42 0.45 -2.08
H -1.50 -1.09 -1.83

Rotational constants (GHz): 2.986, 0.303, 0.291

## CO[P@@H]Cc1ccco1, C6H9O2P

18
C6H9O2P
C -0.56 0.40 -2.46
O 0.56 1.10 -1.92
P 0.25 2.07 -0.63
C 1.11 1.12 0.70
C 0.36 -0.10 1.07
C 0.51 -1.42 0.75
C -0.59 -2.11 1.35
C -1.32 -1.16 1.98
O -0.76 0.07 1.82
H -1.38 1.08 -2.68
H -0.91 -0.36 -1.76
H -0.22 -0.08 -3.37
H 1.32 2.97 -0.84
H 1.22 1.78 1.57
H 2.11 0.84 0.36
H 1.32 -1.83 0.17
H -0.79 -3.16 1.32
H -2.22 -1.20 2.57

Rotational constants (GHz): 2.526, 0.928, 0.808

## COc1ccc(C[P@@H]C(C)(C)C)cc1, C12H19OP

33
C12H19OP
C -2.11 2.58 3.81
O -1.79 1.21 3.66
C -1.67 0.75 2.39
C -1.86 1.52 1.24
C -1.71 0.94 -0.01
C -1.37 -0.40 -0.16
C -1.16 -1.00 -1.52
P 0.15 -0.11 -2.50
C 1.76 -0.60 -1.69
C 2.84 -0.33 -2.74
C 1.82 -2.07 -1.27
C 2.00 0.30 -0.48
C -1.19 -1.16 1.00
C -1.34 -0.60 2.26
H -3.08 2.82 3.36
H -1.34 3.22 3.38
H -2.17 2.76 4.88
H -2.13 2.57 1.31
H -1.84 1.56 -0.89
H -2.07 -0.92 -2.12
H -0.94 -2.07 -1.43
H 0.21 -1.06 -3.56
H 2.81 0.71 -3.08
H 2.73 -0.98 -3.61
H 3.83 -0.51 -2.30
H 2.82 -2.30 -0.89
H 1.61 -2.73 -2.11
H 1.11 -2.29 -0.47
H 1.97 1.35 -0.76
H 2.99 0.09 -0.06
H 1.26 0.13 0.30
H -0.93 -2.20 0.91
H -1.20 -1.19 3.15

Rotational constants (GHz): 1.261, 0.297, 0.290

## COc1ccc(C[P@@H]CO)cc1, C9H13O2P

25
C9H13O2P
C 3.43 -2.25 -1.01
O 2.35 -1.89 -1.84
C 1.46 -0.99 -1.34
C 1.55 -0.41 -0.08
C 0.58 0.51 0.32
C -0.48 0.86 -0.50
C -1.53 1.83 -0.04
P -3.01 0.90 0.59
C -2.29 0.21 2.15
O -1.55 1.11 2.96
C -0.56 0.26 -1.76
C 0.40 -0.65 -2.18
H 3.08 -2.71 -0.09
H 4.02 -2.97 -1.58
H 4.05 -1.39 -0.77
H 2.36 -0.65 0.59
H 0.65 0.95 1.31
H -1.87 2.45 -0.87
H -1.13 2.47 0.74
H -3.66 2.00 1.21
H -1.59 -0.58 1.87
H -3.10 -0.26 2.71
H -2.14 1.83 3.21
H -1.38 0.51 -2.43
H 0.34 -1.12 -3.16

Rotational constants (GHz): 1.728, 0.400, 0.354